Effects of one substituent (calculated, isolated molecules, 298.15 K, machine-learned potential, ±0.6 kcal/mol)

Bond dissociation enthalpy

| substituent | molecule | product | bond dissociation enthalpy (kcal/mol) |
| --- | --- | --- | --- |
| phenyl | COOCCCc1ccccc1 | COOCC[CH]c1ccccc1 + [H] | 88.5 |
| ethynyl | C#CCCCOOC | C#C[CH]CCOOC + [H] | 89.7 |
| amino | COOCCCN | COOCC[CH]N + [H] | 92.2 |
| cyano | COOCCCC#N | COOCC[CH]C#N + [H] | 93.7 |
| carbamoyl | COOCCCC(N)=O | COOCC[CH]C(N)=O + [H] | 95.0 |
| chloro | COOCCCCl | COOCC[CH]Cl + [H] | 98.2 |
| fluoro | COOCCCF | COOCC[CH]F + [H] | 100.1 |
| H | CCCOOC | [CH2]CCOOC + [H] | 101.1 |

Loss of carbon dioxide

| substituent | molecule | product | reaction enthalpy (kcal/mol) |
| --- | --- | --- | --- |
| chloro | O=C(O)CC(=O)Cl | CC(=O)Cl + O=C=O | -12.0 |
| 4-nitrophenyl | O=C(O)CC(=O)c1ccc([N+](=O)[O-])cc1 | CC(=O)c1ccc([N+](=O)[O-])cc1 + O=C=O | -10.3 |
| 4-pyridyl | O=C(O)CC(=O)c1ccncc1 | CC(=O)c1ccncc1 + O=C=O | -10.3 |
| 4-(trifluoromethyl)phenyl | O=C(O)CC(=O)c1ccc(C(F)(F)F)cc1 | CC(=O)c1ccc(C(F)(F)F)cc1 + O=C=O | -10.2 |
| 2-furyl | O=C(O)CC(=O)c1ccco1 | CC(=O)c1ccco1 + O=C=O | -9.4 |
| aminomethyl | NCC(=O)CC(=O)O | CC(=O)CN + O=C=O | -9.3 |
| acetoxy | CC(=O)OC(=O)CC(=O)O | CC(=O)OC(C)=O + O=C=O | -9.2 |
| ethyl | CCC(=O)CC(=O)O | CCC(C)=O + O=C=O | -9.1 |

Proton affinity

| substituent | molecule | product | proton affinity (kcal/mol) |
| --- | --- | --- | --- |
| fluoro | O=C1C=C(F)C(=O)O1 | O=C1C=C(F)C(=[OH+])O1 | 173.8 |
| chloromethyl | O=C1C=C(CCl)C(=O)O1 | O=C1C=C(CCl)C(=[OH+])O1 | 181.8 |
| 4-pyridyl | O=C1C=C(c2ccncc2)C(=O)O1 | O=C1C=C(c2ccncc2)C(=[OH+])O1 | 183.6 |
| formyl | O=CC1=CC(=O)OC1=O | O=CC1=CC(=O)OC1=[OH+] | 183.8 |
| methylthio | CSC1=CC(=O)OC1=O | CSC1=CC(=O)OC1=[OH+] | 187.2 |
| acetoxy | CC(=O)OC1=CC(=O)OC1=O | CC(=O)OC1=CC(=O)OC1=[OH+] | 188.9 |
| trimethylsilyl | C[Si](C)(C)C1=CC(=O)OC1=O | C[Si](C)(C)C1=CC(=O)OC1=[OH+] | 191.1 |
| benzyl | O=C1C=C(Cc2ccccc2)C(=O)O1 | O=C1C=C(Cc2ccccc2)C(=[OH+])O1 | 192.0 |